**Computed bond strengths (isolated molecules, 298.15 K, ±0.5 kcal/mol)**

**C=CCC#CCC(C)C**

| bond | radicals formed | bond dissociation enthalpy (kcal/mol) |
| --- | --- | --- |
| C-C | [CH2]C#CCC=C + isopropyl radical (C[CH]C) | 77.5 |
| C-H | C=C[CH]C#CCC(C)C + hydrogen atom ([H]) | 78.4 |
| C-C | vinyl radical ([CH]=C) + [CH2]C#CCC(C)C | 89.0 |
| C-H | C=CCC#C[CH]C(C)C + hydrogen atom ([H]) | 89.5 |
| C-C | C=CCC#CC[CH]C + methyl radical ([CH3]) | 90.0 |
| C-H | C=CCC#CC[C](C)C + hydrogen atom ([H]) | 97.9 |
| C-H | [CH2]C(C)CC#CCC=C + hydrogen atom ([H]) | 101.9 |
| C-H | C=[C]CC#CCC(C)C + hydrogen atom ([H]) | 109.0 |
| C-C | allyl radical ([CH2]C=C) + [C]#CCC(C)C | 109.6 |
| C-H | [CH]=CCC#CCC(C)C + hydrogen atom ([H]) | 112.0 |
| C-C | [C]#CCC=C + [CH2]C(C)C | 125.5 |

**C=CCC#CCCC**

| bond | radicals formed | bond dissociation enthalpy (kcal/mol) |
| --- | --- | --- |
| C-C | [CH2]C#CCC=C + ethyl radical ([CH2]C) | 78.0 |
| C-H | C=C[CH]C#CCCC + hydrogen atom ([H]) | 78.4 |
| C-C | vinyl radical ([CH]=C) + [CH2]C#CCCC | 88.9 |
| C-H | C=CCC#C[CH]CC + hydrogen atom ([H]) | 89.2 |
| C-C | [CH2]CC#CCC=C + methyl radical ([CH3]) | 90.7 |
| C-H | C=CCC#CC[CH]C + hydrogen atom ([H]) | 100.0 |
| C-H | [CH2]CCC#CCC=C + hydrogen atom ([H]) | 101.5 |
| C-H | C=[C]CC#CCCC + hydrogen atom ([H]) | 109.0 |
| C-C | allyl radical ([CH2]C=C) + [C]#CCCC | 109.5 |
| C-H | [CH]=CCC#CCCC + hydrogen atom ([H]) | 112.0 |
| C-C | [C]#CCC=C + [CH2]CC | 124.9 |

**C=CCC#CCSC**

| bond | radicals formed | bond dissociation enthalpy (kcal/mol) |
| --- | --- | --- |
| C-S | [CH2]C#CCC=C + C[S] | 61.3 |
| C-S | C=CCC#CC[S] + methyl radical ([CH3]) | 75.3 |
| C-H | C=C[CH]C#CCSC + hydrogen atom ([H]) | 78.6 |
| C-H | C=CCC#C[CH]SC + hydrogen atom ([H]) | 84.2 |
| C-C | vinyl radical ([CH]=C) + [CH2]C#CCSC | 89.2 |
| C-H | [CH2]SCC#CCC=C + hydrogen atom ([H]) | 94.4 |
| C-H | C=[C]CC#CCSC + hydrogen atom ([H]) | 109.1 |
| C-C | allyl radical ([CH2]C=C) + [C]#CCSC | 110.3 |
| C-H | [CH]=CCC#CCSC + hydrogen atom ([H]) | 112.0 |
| C-C | [C]#CCC=C + [CH2]SC | 116.5 |